Conformers (computed, isolated molecules, atoms numbered as in the SMILES, hydrogens last, ±0.1 kcal/mol)

**N#C[C@H](O)[C@H](O)Cc1ccc(N)cc1**

| conformer | shape | ΔE (kcal/mol) |
| --- | --- | --- |
| 1 | C2-C3-O4-H16 -79°; C2-C3-C5-O6 69°; C3-C5-O6-H18 -78°; C3-C5-C7-C8 -56°; C5-C7-C8-C9 -73°; hydrogen bond O4-H···O6 2.22 Å | 0.00 |
| 2 | C2-C3-O4-H16 -59°; C2-C3-C5-O6 176°; C3-C5-O6-H18 -42°; C3-C5-C7-C8 57°; C5-C7-C8-C9 77°; hydrogen bond O6-H···O4 2.20 Å | 0.48 |
| 3 | C2-C3-O4-H16 -77°; C2-C3-C5-O6 69°; C3-C5-O6-H18 -175°; C3-C5-C7-C8 178°; C5-C7-C8-C9 -95°; hydrogen bond O4-H···O6 2.20 Å | 0.70 |
| 4 | C2-C3-O4-H16 -170°; C2-C3-C5-O6 179°; C3-C5-O6-H18 -167°; C3-C5-C7-C8 174°; C5-C7-C8-C9 80°; hydrogen bond O4-H···O6 2.21 Å | 0.99 |
| 5 | C2-C3-O4-H16 -76°; C2-C3-C5-O6 70°; C3-C5-O6-H18 178°; C3-C5-C7-C8 -58°; C5-C7-C8-C9 -73°; hydrogen bond O4-H···O6 2.19 Å | 1.37 |

**N#CC[C@H](O)[C@@H](O)[C@@H]1CO1**

| conformer | shape | ΔE (kcal/mol) |
| --- | --- | --- |
| 1 | C2-C3-C4-O5 -171°; C3-C4-O5-H14 -80°; C3-C4-C6-O7 70°; C4-C6-O7-H16 161°; C4-C6-C8-C9 -85°; hydrogen bond O5-H···O7 2.16 Å; hydrogen bond O7-H···O10 2.15 Å | 0.00 |
| 2 | C2-C3-C4-O5 -166°; C3-C4-O5-H14 -169°; C3-C4-C6-O7 173°; C4-C6-O7-H16 159°; C4-C6-C8-C9 -80°; hydrogen bond O5-H···O7 2.17 Å; hydrogen bond O7-H···O10 2.09 Å | 0.57 |
| 3 | C2-C3-C4-O5 -59°; C3-C4-O5-H14 66°; C3-C4-C6-O7 176°; C4-C6-O7-H16 -44°; C4-C6-C8-C9 147°; hydrogen bond O7-H···O5 2.17 Å | 1.05 |
| 4 | C2-C3-C4-O5 71°; C3-C4-O5-H14 -169°; C3-C4-C6-O7 179°; C4-C6-O7-H16 168°; C4-C6-C8-C9 -83°; hydrogen bond O5-H···O7 2.23 Å; hydrogen bond O7-H···O10 2.21 Å | 1.28 |
| 5 | C2-C3-C4-O5 -60°; C3-C4-O5-H14 -73°; C3-C4-C6-O7 67°; C4-C6-O7-H16 160°; C4-C6-C8-C9 -86°; hydrogen bond O7-H···O10 2.15 Å | 1.43 |